**Computed reaction enthalpies from bond strengths (gas phase, 298.15 K, bond dissociation enthalpies in kJ/mol, from a machine-learned potential, ±2 kJ/mol)**

COC(=O)C(NC=O)C(=O)O + S (hydrogen sulfide) -> COC(=O)C(S)NC=O + O=CO (formic acid): ΔH 46.3 kJ/mol
  broken: C-C in COC(=O)C(NC=O)C(=O)O 311.5, S-H in S (hydrogen sulfide) 380.5
  formed: C-S in COC(=O)C(S)NC=O 234.1, C-H in O=CO (formic acid) 411.6